**Computed isomers of C7H11N3O2 (gas phase, 298.15 K, ±0.01 eV)**

isomer,relative enthalpy (eV)
O[C@H]1C[C@H]1CCCc1nnon1,0.000
O[C@H]1C[C@@H]1CCCc1nnon1,0.053